Molecules relaxed and distorted: calculated positions (Å); atoms in the order of the SMILES, hydrogens last

## CC(=O)C/C=N/OC(=O)CC(C)(C)C

Relaxed:
atom x y z
C1 2.853 1.229 4.912
C2 1.661 0.834 4.085
O3 0.653 1.501 4.036
C4 1.791 -0.467 3.311
C5 0.701 -0.648 2.314
N6 1.032 -0.898 1.112
O7 -0.142 -1.023 0.332
C8 0.128 -1.320 -0.981
O9 1.222 -1.518 -1.419
C10 -1.159 -1.327 -1.759
C11 -1.382 -0.028 -2.563
C12 -0.312 0.125 -3.642
C13 -1.355 1.182 -1.634
C14 -2.754 -0.133 -3.224
H15 3.661 1.537 4.246
H16 3.218 0.381 5.492
H17 2.591 2.053 5.568
H18 1.768 -1.277 4.047
H19 2.761 -0.519 2.817
H20 -0.337 -0.550 2.616
H21 -1.993 -1.473 -1.074
H22 -1.115 -2.170 -2.449
H23 0.685 0.188 -3.209
H24 -0.496 1.033 -4.218
H25 -0.327 -0.722 -4.328
H26 -2.091 1.083 -0.835
H27 -1.583 2.089 -2.196
H28 -0.375 1.311 -1.174
H29 -3.544 -0.228 -2.477
H30 -2.803 -1.000 -3.885
H31 -2.957 0.757 -3.820

10.656 eV higher:
atom x y z
C1 2.903 1.297 4.896
C2 1.464 0.789 4.161
O3 0.580 1.574 4.129
C4 1.563 -0.295 3.453
C5 0.780 -0.610 2.223
N6 1.178 -0.971 1.187
O7 -0.036 -1.076 0.358
C8 0.157 -1.387 -0.943
O9 1.158 -1.706 -1.340
C10 -1.379 -1.279 -1.763
C11 -1.422 -0.086 -2.567
C12 -0.200 0.058 -3.661
C13 -1.412 1.003 -1.746
C14 -2.815 -0.125 -3.290
H15 3.647 1.385 4.411
H16 3.147 0.434 5.537
H17 2.777 1.981 5.673
H18 1.557 -1.201 4.148
H19 2.696 -0.619 2.850
H20 -0.358 -0.496 2.869
H21 -2.080 -1.462 -0.783
H22 -1.284 -2.049 -2.440
H23 0.692 0.099 -3.234
H24 -0.604 1.295 -4.093
H25 -0.446 -0.844 -4.255
H26 -1.958 1.221 -1.045
H27 -1.467 1.954 -2.306
H28 -0.445 1.111 -1.063
H29 -3.239 -0.167 -2.394
H30 -2.778 -1.002 -4.008
H31 -2.969 0.785 -3.822

## C=C(C)C(=O)CC(=O)CC#N

Relaxed:
atom x y z
C1 1.270 -1.661 -1.355
C2 0.116 -0.982 -1.395
C3 -1.020 -1.340 -2.300
C4 -0.108 0.195 -0.518
O5 -1.159 0.807 -0.565
C6 0.998 0.645 0.425
C7 0.549 1.803 1.284
O8 1.087 2.881 1.244
C9 -0.640 1.597 2.224
C10 -0.839 0.206 2.615
N11 -0.950 -0.910 2.899
H12 2.076 -1.390 -0.691
H13 1.429 -2.517 -1.995
H14 -1.283 -0.497 -2.936
H15 -1.908 -1.584 -1.719
H16 -0.758 -2.192 -2.924
H17 1.290 -0.191 1.064
H18 1.868 0.964 -0.147
H19 -1.525 1.942 1.689
H20 -0.494 2.223 3.101

4.753 eV higher:
atom x y z
C1 1.316 -1.600 -1.327
C2 -0.011 -1.001 -1.426
C3 -1.060 -1.445 -2.337
C4 0.002 0.264 -0.674
O5 -1.094 0.790 -0.498
C6 0.969 0.511 0.431
C7 0.595 1.917 1.457
O8 1.072 2.915 1.109
C9 -0.639 1.630 2.229
C10 -0.748 0.276 2.720
N11 -0.965 -0.978 2.814
H12 2.134 -1.314 -0.784
H13 1.403 -2.469 -1.891
H14 -1.378 -0.419 -2.952
H15 -1.881 -1.566 -1.714
H16 -0.651 -2.172 -2.891
H17 1.262 -0.315 1.026
H18 1.806 1.146 -0.193
H19 -1.484 1.989 1.660
H20 -0.376 2.072 3.068

## CC(C)(C)[C@@H]1CN1

Relaxed:
atom x y z
C1 -0.250 1.562 0.085
C2 0.394 0.211 -0.209
C3 1.745 0.132 0.501
C4 0.585 0.044 -1.714
C5 -0.457 -0.939 0.293
C6 -1.922 -0.879 0.471
N7 -1.026 -0.822 1.642
H8 -0.503 1.645 1.141
H9 0.444 2.364 -0.171
H10 -1.155 1.709 -0.504
H11 1.611 0.238 1.578
H12 2.409 0.926 0.155
H13 2.233 -0.824 0.308
H14 -0.373 0.083 -2.233
H15 1.059 -0.911 -1.946
H16 1.218 0.840 -2.109
H17 -0.057 -1.914 0.029
H18 -2.493 -1.783 0.307
H19 -2.451 0.042 0.274
H20 -1.010 -1.724 2.101

0.919 eV higher:
atom x y z
C1 -0.250 1.562 0.085
C2 0.394 0.211 -0.209
C3 1.745 0.132 0.501
C4 0.585 0.044 -1.714
C5 -0.457 -0.939 0.293
C6 -1.922 -0.879 0.471
N7 -1.029 -0.641 1.550
H8 -0.503 1.645 1.141
H9 0.444 2.364 -0.171
H10 -1.155 1.709 -0.504
H11 1.611 0.238 1.578
H12 2.409 0.926 0.155
H13 2.233 -0.824 0.308
H14 -0.373 0.083 -2.233
H15 1.059 -0.911 -1.946
H16 1.218 0.840 -2.109
H17 -0.057 -1.914 0.029
H18 -2.493 -1.783 0.307
H19 -2.451 0.042 0.274
H20 -1.010 -1.724 2.101

## C=C[C@@H](O)[C@@H](O)Cc1ccc(N)cc1

Relaxed:
atom x y z
C1 1.509 -4.233 -0.211
C2 1.489 -3.149 -0.983
C3 2.205 -1.881 -0.649
O4 2.751 -1.356 -1.846
C5 1.285 -0.850 0.005
O6 2.103 0.301 0.178
C7 0.042 -0.527 -0.822
C8 -0.741 0.603 -0.212
C9 -0.636 1.906 -0.698
C10 -1.316 2.961 -0.101
C11 -2.129 2.739 1.009
N12 -2.767 3.802 1.653
C13 -2.243 1.436 1.504
C14 -1.559 0.392 0.901
H15 2.090 -4.260 0.702
H16 0.953 -5.121 -0.473
H17 0.921 -3.139 -1.906
H18 3.005 -2.093 0.068
H19 3.052 -0.467 -1.628
H20 0.978 -1.240 0.982
H21 1.532 1.039 0.411
H22 -0.577 -1.423 -0.877
H23 0.354 -0.270 -1.834
H24 -0.016 2.099 -1.566
H25 -1.215 3.963 -0.499
H26 -2.948 4.594 1.060
H27 -3.588 3.538 2.171
H28 -2.869 1.246 2.366
H29 -1.666 -0.609 1.299

2.350 eV higher:
atom x y z
C1 1.525 -4.269 -0.244
C2 1.495 -3.103 -0.984
C3 2.289 -1.936 -0.701
O4 2.736 -1.351 -1.886
C5 1.266 -0.858 -0.052
O6 2.137 0.276 0.205
C7 0.030 -0.504 -0.797
C8 -0.721 0.568 -0.228
C9 -0.667 1.996 -0.774
C10 -1.335 3.017 -0.190
C11 -2.118 2.750 1.024
N12 -2.746 3.740 1.643
C13 -2.269 1.385 1.531
C14 -1.531 0.449 0.923
H15 2.063 -4.231 0.724
H16 0.978 -5.131 -0.474
H17 0.860 -3.146 -1.900
H18 2.987 -2.102 0.019
H19 3.002 -0.486 -1.606
H20 1.017 -1.209 0.983
H21 1.554 1.093 0.456
H22 -0.640 -1.399 -0.869
H23 0.373 -0.314 -1.879
H24 -0.007 2.178 -1.583
H25 -1.216 3.930 -0.470
H26 -2.876 4.644 0.999
H27 -3.565 3.526 2.161
H28 -2.917 1.241 2.369
H29 -1.645 -0.524 1.270